Effects of one substituent (computed, gas phase, 298.15 K, ±0.02 eV):

**Bond dissociation enthalpy**

substituent,molecule,product,bond dissociation enthalpy (eV)
methyl,CC(CN)CF,CC(C[NH])CF + [H],4.291
H,NCCCF,[NH]CCCF + [H],4.302
4-(trifluoromethyl)phenyl,NCC(CF)c1ccc(C(F)(F)F)cc1,[NH]CC(CF)c1ccc(C(F)(F)F)cc1 + [H],4.324
amino,NCC(N)CF,[NH]CC(N)CF + [H],4.327
4-aminophenyl,NCC(CF)c1ccc(N)cc1,[NH]CC(CF)c1ccc(N)cc1 + [H],4.329
hydroxy,NCC(O)CF,[NH]CC(O)CF + [H],4.344
bromo,NCC(Br)CF,[NH]CC(Br)CF + [H],4.389

substituent,molecule,product,bond dissociation enthalpy (eV)
4-(trifluoromethyl)phenyl,CC(=O)CCOCc1ccc(C(F)(F)F)cc1,CC(=O)CCO[CH]c1ccc(C(F)(F)F)cc1 + [H],3.643
fluoromethyl,CC(=O)CCOCCF,CC(=O)CCO[CH]CF + [H],4.101
difluoromethyl,CC(=O)CCOCC(F)F,CC(=O)CCO[CH]C(F)F + [H],4.168
carboxymethyl,CC(=O)CCOCCC(=O)O,CC(=O)CCO[CH]CC(=O)O + [H],4.170
H,COCCC(C)=O,[CH2]OCCC(C)=O + [H],4.179
trifluoromethyl,CC(=O)CCOCC(F)(F)F,CC(=O)CCO[CH]C(F)(F)F + [H],4.190

**Deprotonation enthalpy**

substituent,molecule,product,deprotonation enthalpy (eV)
fluoromethyl,COC(N)(C#N)CCF,COC([NH-])(C#N)CCF,15.689
amino,COC(N)(C#N)CN,COC([NH-])(C#N)CN,15.753
isopropyl,COC(N)(C#N)CC(C)C,COC([NH-])(C#N)CC(C)C,15.779
isopropenyl,C=C(C)CC(N)(C#N)OC,C=C(C)CC([NH-])(C#N)OC,15.837
ethyl,CCCC(N)(C#N)OC,CCCC([NH-])(C#N)OC,15.866
H,COC(C)(N)C#N,COC(C)([NH-])C#N,15.897